## Computed enthalpies of isomers (isolated molecules, 298.15 K)

### C7H14N2Si (±1.9 kJ/mol)

{"isomer": "C[Si](C)(C)c1ccc(N)[nH]1", "delta_h_relative_to_the_lowest_isomer_listed_kj_per_mol": 0}
{"isomer": "Cc1cc([Si](C)(C)C)n[nH]1", "delta_h_relative_to_the_lowest_isomer_listed_kj_per_mol": 24}
{"isomer": "C[Si](C)(C)C(=N)CCC#N", "delta_h_relative_to_the_lowest_isomer_listed_kj_per_mol": 54}
{"isomer": "C[Si](C)(C)[N@]1C[C@H]1CC#N", "delta_h_relative_to_the_lowest_isomer_listed_kj_per_mol": 62}
{"isomer": "C/N=C(\\C#N)C[Si](C)(C)C", "delta_h_relative_to_the_lowest_isomer_listed_kj_per_mol": 62}
{"isomer": "C[Si](C)(C)C/N=C/CC#N", "delta_h_relative_to_the_lowest_isomer_listed_kj_per_mol": 76}
{"isomer": "C[Si](C)(C)[C@H]1C[N@]1CC#N", "delta_h_relative_to_the_lowest_isomer_listed_kj_per_mol": 153}

### C10H12N2OS (±1 kJ/mol)

{"isomer": "C[S@](=O)/C=C/C=N/c1ccc(N)cc1", "delta_h_relative_to_the_lowest_isomer_listed_kj_per_mol": 0}
{"isomer": "C[S@](=O)/C=C\\C=N\\c1ccc(N)cc1", "delta_h_relative_to_the_lowest_isomer_listed_kj_per_mol": 7}
{"isomer": "C[S@](=O)/C=C/C=N\\c1ccc(N)cc1", "delta_h_relative_to_the_lowest_isomer_listed_kj_per_mol": 12}
{"isomer": "C[S@](=O)/C=C\\C=N/c1ccc(N)cc1", "delta_h_relative_to_the_lowest_isomer_listed_kj_per_mol": 24}

### C5H12N2S (±0.8 kJ/mol)

{"isomer": "CS[N@]1C[C@H]1N(C)C", "delta_h_relative_to_the_lowest_isomer_listed_kj_per_mol": 0}
{"isomer": "CS[N@]1C[C@@H]1N(C)C", "delta_h_relative_to_the_lowest_isomer_listed_kj_per_mol": 4}

### C13H19N3O4S2 (±1.3 kJ/mol)

{"isomer": "CC(=O)[C@H]1C[C@H]2COC[C@@]2(S(C)(=O)=O)[C@H]1NCc1cnsn1", "delta_h_relative_to_the_lowest_isomer_listed_kj_per_mol": 0}
{"isomer": "CC(=O)[C@H]1C[C@H]2COC[C@@]2(S(C)(=O)=O)[C@@H]1NCc1cnsn1", "delta_h_relative_to_the_lowest_isomer_listed_kj_per_mol": 2}
{"isomer": "CC(=O)[C@H]1C[C@@H]2COC[C@]2(S(C)(=O)=O)[C@H]1NCc1cnsn1", "delta_h_relative_to_the_lowest_isomer_listed_kj_per_mol": 15}
{"isomer": "CC(=O)[C@H]1C[C@H]2COC[C@]2(S(C)(=O)=O)[C@@H]1NCc1cnsn1", "delta_h_relative_to_the_lowest_isomer_listed_kj_per_mol": 78}

### C8H12O4 (±2 kJ/mol)

{"isomer": "CC[C@H]1C(=O)OC[C@@H]1C(=O)OC", "delta_h_relative_to_the_lowest_isomer_listed_kj_per_mol": 0}
{"isomer": "C=C[C@H](CC)OC(=O)CC(=O)O", "delta_h_relative_to_the_lowest_isomer_listed_kj_per_mol": 24}
{"isomer": "COC[C@H]1COC(=O)[C@@H]1C(C)=O", "delta_h_relative_to_the_lowest_isomer_listed_kj_per_mol": 76}
{"isomer": "COC[C@H]1COC(=O)[C@@H]1[C@H]1CO1", "delta_h_relative_to_the_lowest_isomer_listed_kj_per_mol": 201}

### C9H10N2O2 (±1 kJ/mol)

{"isomer": "C[C@H]1N[C@@H]1c1ccc([N+](=O)[O-])cc1", "delta_h_relative_to_the_lowest_isomer_listed_kj_per_mol": 0}
{"isomer": "C[C@H]1N[C@H]1c1ccc([N+](=O)[O-])cc1", "delta_h_relative_to_the_lowest_isomer_listed_kj_per_mol": 1}

### C6H7NO2 (±1.7 kJ/mol)

{"isomer": "CC(=O)n1ccc(O)c1", "delta_h_relative_to_the_lowest_isomer_listed_kj_per_mol": 0}
{"isomer": "O=Cc1ccc(CO)[nH]1", "delta_h_relative_to_the_lowest_isomer_listed_kj_per_mol": 17}
{"isomer": "C#CCC(=O)CC(N)=O", "delta_h_relative_to_the_lowest_isomer_listed_kj_per_mol": 102}
{"isomer": "C#CCC(=O)NCC=O", "delta_h_relative_to_the_lowest_isomer_listed_kj_per_mol": 139}
{"isomer": "C#C[C@H]1CC(=O)N(O)C1", "delta_h_relative_to_the_lowest_isomer_listed_kj_per_mol": 262}

### C14H20F3N3OSi (±1.3 kJ/mol)

{"isomer": "C[Si](C)(C)c1cnccc1C(=O)N[C@H]1NCC[C@@H]1C(F)(F)F", "delta_h_relative_to_the_lowest_isomer_listed_kj_per_mol": 0}
{"isomer": "C[Si](C)(C)c1cnccc1C(=O)N[C@H]1NCC[C@H]1C(F)(F)F", "delta_h_relative_to_the_lowest_isomer_listed_kj_per_mol": 3}